**Conformers (computed, gas phase, atoms numbered as in the SMILES, hydrogens last, machine-learned potential, ±0.4 kJ/mol)**

CC(=O)N[C@H](Oc1ccc(C(N)=O)c(C)c1CO)c1ccccc1

conformer,shape,ΔE (kJ/mol)
1,C1-C2-N4-C5 -174°; C2-N4-C5-O6 -126°; N4-C5-O6-C7 71°; C5-O6-C7-C8 6°; C9-C10-C11-N12 42°,0.00
2,C1-C2-N4-C5 -178°; C2-N4-C5-O6 -124°; N4-C5-O6-C7 74°; C5-O6-C7-C8 2°; C9-C10-C11-N12 -40°,2.18
3,C1-C2-N4-C5 175°; C2-N4-C5-O6 -79°; N4-C5-O6-C7 149°; C5-O6-C7-C8 -70°; C9-C10-C11-N12 -43°,5.56
4,C1-C2-N4-C5 179°; C2-N4-C5-O6 -120°; N4-C5-O6-C7 83°; C5-O6-C7-C8 -8°; C9-C10-C11-N12 -138°,10.84
5,C1-C2-N4-C5 -26°; C2-N4-C5-O6 -76°; N4-C5-O6-C7 -44°; C5-O6-C7-C8 -50°; C9-C10-C11-N12 42°,19.35

CC(=O)N[C@H](Oc1cn[nH]c1)c1ccccc1

conformer,shape,ΔE (kJ/mol)
1,C1-C2-N4-C5 -178°; C2-N4-C5-O6 -120°; N4-C5-O6-C7 74°; C5-O6-C7-C8 -178°; N4-C5-C12-C13 122°,0.00
2,C1-C2-N4-C5 177°; C2-N4-C5-O6 -123°; N4-C5-O6-C7 69°; C5-O6-C7-C8 9°; N4-C5-C12-C13 119°,6.05
3,C1-C2-N4-C5 176°; C2-N4-C5-O6 -87°; N4-C5-O6-C7 161°; C5-O6-C7-C8 13°; N4-C5-C12-C13 -82°,11.32
4,C1-C2-N4-C5 169°; C2-N4-C5-O6 -79°; N4-C5-O6-C7 -46°; C5-O6-C7-C8 -53°; N4-C5-C12-C13 -32°,13.23
5,C1-C2-N4-C5 -15°; C2-N4-C5-O6 -70°; N4-C5-O6-C7 163°; C5-O6-C7-C8 11°; N4-C5-C12-C13 91°,14.37

CC(=O)N[C@H](S)[C@@H]1[C@H](S)CSCN1C

conformer,shape,ΔE (kJ/mol)
1,C1-C2-N4-C5 174°; C2-N4-C5-S6 -76°; N4-C5-S6-H20 70°; N4-C5-C7-C8 76°; C7-C8-S9-H23 -70°; C5 on C7 equatorial; S9 on C8 axial; C14 on N13 equatorial,0.00
2,C1-C2-N4-C5 171°; C2-N4-C5-S6 -125°; N4-C5-S6-H20 -139°; N4-C5-C7-C8 -61°; C7-C8-S9-H23 81°; C5 on C7 equatorial; S9 on C8 axial; C14 on N13 axial,2.27
3,C1-C2-N4-C5 179°; C2-N4-C5-S6 -120°; N4-C5-S6-H20 -157°; N4-C5-C7-C8 -56°; C7-C8-S9-H23 149°; C5 on C7 axial; S9 on C8 equatorial; C14 on N13 axial,5.07
4,C1-C2-N4-C5 177°; C2-N4-C5-S6 -96°; N4-C5-S6-H20 -54°; N4-C5-C7-C8 78°; C7-C8-S9-H23 -66°; C5 on C7 equatorial; S9 on C8 axial; C14 on N13 equatorial,5.30
5,C1-C2-N4-C5 -14°; C2-N4-C5-S6 -92°; N4-C5-S6-H20 -150°; N4-C5-C7-C8 -53°; C7-C8-S9-H23 -84°; C5 on C7 equatorial; S9 on C8 axial; C14 on N13 axial,11.94

CC(=O)N[C@H](Sc1c[nH]nc1OC(F)(F)F)c1nc([N+](=O)[O-])c[nH]1

conformer,shape,ΔE (kJ/mol)
1,C1-C2-N4-C5 172°; C2-N4-C5-S6 -153°; N4-C5-S6-C7 -61°; C5-S6-C7-C8 -85°; N10-C11-O12-C13 59°; hydrogen bond N24-H···O3 1.94 Å,0.00
2,C1-C2-N4-C5 -177°; C2-N4-C5-S6 -76°; N4-C5-S6-C7 126°; C5-S6-C7-C8 -89°; N10-C11-O12-C13 -82°,4.96
3,C1-C2-N4-C5 -174°; C2-N4-C5-S6 66°; N4-C5-S6-C7 171°; C5-S6-C7-C8 -95°; N10-C11-O12-C13 1°; hydrogen bond N24-H···O3 1.90 Å,11.80
4,C1-C2-N4-C5 -171°; C2-N4-C5-S6 61°; N4-C5-S6-C7 65°; C5-S6-C7-C8 95°; N10-C11-O12-C13 5°; hydrogen bond N24-H···O3 1.87 Å,11.90
5,C1-C2-N4-C5 173°; C2-N4-C5-S6 -75°; N4-C5-S6-C7 -64°; C5-S6-C7-C8 -93°; N10-C11-O12-C13 -85°,13.28

CC(=O)N[C@H](Sc1ccc2[nH]ccc2c1)C1CCCC1

conformer,shape,ΔE (kJ/mol)
1,C1-C2-N4-C5 165°; C2-N4-C5-S6 -105°; N4-C5-S6-C7 51°; C5-S6-C7-C8 76°; N4-C5-C16-C17 -177°,0.00
2,C1-C2-N4-C5 161°; C2-N4-C5-S6 -110°; N4-C5-S6-C7 51°; C5-S6-C7-C8 70°; N4-C5-C16-C17 -63°,1.90
3,C1-C2-N4-C5 167°; C2-N4-C5-S6 -121°; N4-C5-S6-C7 52°; C5-S6-C7-C8 -147°; N4-C5-C16-C17 -60°,2.28
4,C1-C2-N4-C5 162°; C2-N4-C5-S6 -112°; N4-C5-S6-C7 50°; C5-S6-C7-C8 -109°; N4-C5-C16-C17 -63°,4.17
5,C1-C2-N4-C5 176°; C2-N4-C5-S6 -115°; N4-C5-S6-C7 -58°; C5-S6-C7-C8 -90°; N4-C5-C16-C17 -58°,5.26

CC(=O)N[C@H](c1c(C#N)c(C)cn1C)[C@H](O)S

conformer,shape,ΔE (kJ/mol)
1,C1-C2-N4-C5 -180°; C2-N4-C5-C6 -151°; N4-C5-C6-C7 -55°; N4-C5-C15-O16 -56°; C5-C15-O16-H31 -18°; hydrogen bond O16-H···O3 1.94 Å,0.00
2,C1-C2-N4-C5 170°; C2-N4-C5-C6 -73°; N4-C5-C6-C7 -35°; N4-C5-C15-O16 -173°; C5-C15-O16-H31 -85°,3.30
3,C1-C2-N4-C5 -168°; C2-N4-C5-C6 -124°; N4-C5-C6-C7 -116°; N4-C5-C15-O16 47°; C5-C15-O16-H31 112°; hydrogen bond O16-H···N9 2.21 Å,4.10
4,C1-C2-N4-C5 167°; C2-N4-C5-C6 -82°; N4-C5-C6-C7 -55°; N4-C5-C15-O16 -53°; C5-C15-O16-H31 39°,5.63
5,C1-C2-N4-C5 -174°; C2-N4-C5-C6 -147°; N4-C5-C6-C7 -37°; N4-C5-C15-O16 -172°; C5-C15-O16-H31 -91°,6.55